## Interaction energies (computed, gas phase, molecules kept rigid in the shapes that they have in contact, zero with the same shapes far apart, machine-learned potential, ±0.4 kJ/mol)

### OC[P@@H]CCl and CSC (dimethyl sulfide), H···S

| distance (Å) | energy (kJ/mol) |
| --- | --- |
| 1.95 | -15 |
| 2.15 | -29 |
| 2.35 | -32 |
| 2.55 | -30 |
| 2.75 | -27 |
| 3.05 | -21 |
| 3.35 | -15 |
| 3.85 | -9 |
| 4.35 | -6 |
| 5.35 | -3 |
| 6.35 | -1 |
| 8.35 | 0 |

### COCC1=CC1 and C=C (ethylene), C···C

| distance (Å) | energy (kJ/mol) |
| --- | --- |
| 3.17 | -4 |
| 3.37 | -11 |
| 3.57 | -12 |
| 3.77 | -11 |
| 3.97 | -10 |
| 4.27 | -7 |
| 4.57 | -5 |
| 5.07 | -3 |
| 5.57 | -2 |
| 6.57 | -1 |
| 7.57 | 0 |
| 9.57 | 0 |

### [C-]#[N+]CC(=O)O and CNC (dimethylamine), C···N

| distance (Å) | energy (kJ/mol) |
| --- | --- |
| 2.52 | -18 |
| 2.72 | -28 |
| 2.92 | -30 |
| 3.12 | -29 |
| 3.32 | -26 |
| 3.62 | -20 |
| 3.92 | -16 |
| 4.42 | -10 |
| 4.92 | -6 |
| 5.92 | -3 |
| 6.92 | -1 |
| 8.92 | 0 |

### C1CCOC1 (tetrahydrofuran) and N#Cc1ccccc1 (benzonitrile), O···H

| distance (Å) | energy (kJ/mol) |
| --- | --- |
| 1.83 | -8 |
| 2.03 | -16 |
| 2.23 | -18 |
| 2.43 | -17 |
| 2.63 | -15 |
| 2.93 | -12 |
| 3.23 | -9 |
| 3.73 | -6 |
| 4.23 | -3 |
| 5.23 | -1 |
| 6.23 | -1 |
| 8.23 | 0 |

### SC1CCC1 and Cc1ccccc1 (toluene), S···C

| distance (Å) | energy (kJ/mol) |
| --- | --- |
| 3.66 | -10 |
| 3.86 | -19 |
| 4.06 | -21 |
| 4.26 | -20 |
| 4.46 | -17 |
| 4.76 | -13 |
| 5.06 | -10 |
| 5.56 | -6 |
| 6.06 | -4 |
| 7.06 | -2 |
| 8.06 | -1 |
| 10.06 | 0 |

### C[C@@H]1C=C1F and COC (dimethyl ether), C···O

| distance (Å) | energy (kJ/mol) |
| --- | --- |
| 2.82 | -5 |
| 3.02 | -12 |
| 3.22 | -13 |
| 3.42 | -13 |
| 3.62 | -11 |
| 3.92 | -8 |
| 4.22 | -6 |
| 4.72 | -4 |
| 5.22 | -2 |
| 6.22 | -1 |
| 7.22 | -1 |
| 9.22 | 0 |